Calculated conformers (gas phase, atoms numbered as in the SMILES, hydrogens last, machine-learned potential, ±0.004 eV):

C=C[C@H](N/C=C\C1CCC1)C(F)(F)F

conformer	shape	relative energy (eV)
1	C1-C2-C3-N4 -113°; C2-C3-N4-C5 76°; C3-N4-C5-C6 -144°; C5-C6-C7-C8 154°; C2-C3-C11-F12 -174°	0.000
2	C1-C2-C3-N4 -128°; C2-C3-N4-C5 62°; C3-N4-C5-C6 146°; C5-C6-C7-C8 -50°; C2-C3-C11-F12 -65°	0.002
3	C1-C2-C3-N4 -126°; C2-C3-N4-C5 157°; C3-N4-C5-C6 152°; C5-C6-C7-C8 -152°; C2-C3-C11-F12 -179°	0.011
4	C1-C2-C3-N4 -10°; C2-C3-N4-C5 146°; C3-N4-C5-C6 -56°; C5-C6-C7-C8 -145°; C2-C3-C11-F12 66°	0.035
5	C1-C2-C3-N4 -114°; C2-C3-N4-C5 75°; C3-N4-C5-C6 -148°; C5-C6-C7-C8 -75°; C2-C3-C11-F12 -53°	0.049

CC(C)(C)[C@H](C=O)/C=C\CC#N

conformer	shape	relative energy (eV)
1	C1-C2-C5-C6 70°; C2-C5-C6-O7 -95°; C2-C5-C8-C9 -100°; C8-C9-C10-C11 117°	0.000
2	C1-C2-C5-C6 -50°; C2-C5-C6-O7 -91°; C2-C5-C8-C9 -100°; C8-C9-C10-C11 -126°	0.020
3	C1-C2-C5-C6 -169°; C2-C5-C6-O7 -89°; C2-C5-C8-C9 -107°; C8-C9-C10-C11 -66°	0.025
4	C1-C2-C5-C6 62°; C2-C5-C6-O7 121°; C2-C5-C8-C9 -156°; C8-C9-C10-C11 -145°	0.034